# Calculated reaction thermochemistry (gas phase, 298.15 K, ±0.7 kcal/mol)

reaction	type	reaction enthalpy (kcal/mol)	ΔG (kcal/mol)
CN(CS(C)(=O)=O)C(=O)CCO + ClCl (chlorine) → CN(CS(C)(=O)=O)C(=O)CC(O)Cl + Cl (hydrogen chloride)	chlorination of a saturated carbon	-35.0	-33.3
CN(CS(C)(=O)=O)C(=O)CCO → CN(CS(C)(=O)=O)C(=O)CC=O + [H][H] (hydrogen)	loss of hydrogen from the alcohol	20.6	11.8
CN(CS(C)(=O)=O)C(=O)CCO + ClCl (chlorine) → CN(C(=O)CCO)C(Cl)S(C)(=O)=O + Cl (hydrogen chloride)	chlorination of a saturated carbon	-24.1	-23.5
CN(CS(C)(=O)=O)C(=O)CCc1ccccc1 + ClCl (chlorine) → CN(CS(C)(=O)=O)C(=O)CC(Cl)c1ccccc1 + Cl (hydrogen chloride)	chlorination of a saturated carbon	-29.4	-28.9
CN(CS(C)(=O)=O)C(=O)CCc1ccccc1 + O[N+](=O)[O-] (nitric acid) → CN(CS(C)(=O)=O)C(=O)CCc1ccc([N+](=O)[O-])cc1 + O (water)	nitration of the aromatic ring with nitric acid	-29.6	-27.6
CN(CS(C)(=O)=O)C(=O)CCc1ccccc1 + C (methane) → CCC(=O)N(C)CS(C)(=O)=O + Cc1ccccc1 (toluene)	exchange of groups with methane	4.6	0.1
CN(CS(C)(=O)=O)C(=O)CCc1ccccc1 + ClCl (chlorine) → CN(CS(C)(=O)=O)C(=O)CCc1cccc(Cl)c1 + Cl (hydrogen chloride)	chlorination of the aromatic ring	-29.4	-28.5
CN(CS(C)(=O)=O)C(=O)CCl + O (water) → CN(CS(C)(=O)=O)C(=O)CO + Cl (hydrogen chloride)	exchange of chlorine for hydroxyl	1.1	1.5
CN(CS(C)(=O)=O)C(=O)CCl + ClCl (chlorine) → CN(C(=O)CCl)C(Cl)S(C)(=O)=O + Cl (hydrogen chloride)	chlorination of a saturated carbon	-24.1	-23.2
CN(CS(C)(=O)=O)C(=O)CCl + O (water) → CNCS(C)(=O)=O + O=C(O)CCl	hydrolysis of the C(=O)-N bond	7.4	5.2
CN(CS(C)(=O)=O)C(=O)CN + C (methane) → CCN (ethylamine) + CN(C=O)CS(C)(=O)=O	exchange of groups with methane	7.0	5.4
CN(CS(C)(=O)=O)C(=O)CN + ClCl (chlorine) → CS(=O)(=O)CN(CCl)C(=O)CN + Cl (hydrogen chloride)	chlorination of a saturated carbon	-30.2	-29.2
CN(CS(C)(=O)=O)C(=O)CN + O (water) → CNCS(C)(=O)=O + NCC(=O)O (glycine)	hydrolysis of the C(=O)-N bond	5.9	4.1
CN(CS(C)(=O)=O)C(=O)CN + ClCl (chlorine) → CN(CS(C)(=O)=O)C(=O)C(N)Cl + Cl (hydrogen chloride)	chlorination of a saturated carbon	-33.3	-31.6